Calculated positions (Å), a relaxed molecule. Atoms in the order of the SMILES, hydrogens last

{"atoms": ["C", "N", "C", "C", "C", "F", "F", "N", "O", "O", "H", "H", "H", "H", "H", "H"],
 "positions": [[-1.286, -1.546, -1.504], [-0.05, -1.106, -0.879], [0.079, 0.025, -0.358], [1.334, 0.517, 0.288], [1.254, 0.413, 1.794], [2.405, 0.875, 2.335], [0.244, 1.197, 2.252], [-1.043, 1.03, -0.349], [-2.108, 0.68, 0.127], [-0.797, 2.113, -0.858], [-1.025, -2.209, -2.323], [-1.909, -0.733, -1.872], [-1.857, -2.112, -0.771], [2.155, -0.101, -0.062], [1.515, 1.559, 0.027], [1.085, -0.6, 2.154]]}

Bonds of each atom but hydrogen, with their lengths:
C1: N2 1.453, H11 1.086, H12 1.088, H13 1.088
N2: C1 1.453, C3 1.252
C3: N2 1.252, C4 1.495, N8 1.506
C4: C3 1.495, C5 1.512, H14 1.086, H15 1.089
C5: C4 1.512, F6 1.353, F7 1.358, H16 1.088
F6: C5 1.353
F7: C5 1.358
N8: C3 1.506, O9 1.218, O10 1.222
O9: N8 1.218
O10: N8 1.222

Double bonds: N2=C3, N8=O9

SMILES: C/N=C(/CC(F)F)[N+](=O)[O-]